Calculated electron affinities of radicals (gas phase, 298.15 K, ±3 kJ/mol):

radical,anion,electron affinity (kJ/mol)
[CH2]C(=O)CC1C=CC(OC(F)(F)F)C=C1,[CH2-]C(=O)CC1C=CC(OC(F)(F)F)C=C1,223.0
CC(=O)[CH]C1C=CC(OC(F)(F)F)C=C1,CC(=O)[CH-]C1C=CC(OC(F)(F)F)C=C1,223.5
[CH2]C(=O)CC1C=CC(c2ccco2)C=C1,[CH2-]C(=O)CC1C=CC(c2ccco2)C=C1,200.8
CC(=O)[CH]C1C=CC(c2ccco2)C=C1,CC(=O)[CH-]C1C=CC(c2ccco2)C=C1,197.4
[CH2]C(=O)NC1C=CC(Cc2ccccc2)C=C1,[CH2-]C(=O)NC1C=CC(Cc2ccccc2)C=C1,153.2
CC(=O)[N]C1C=CC(Cc2ccccc2)C=C1,CC(=O)[N-]C1C=CC(Cc2ccccc2)C=C1,276.2